Distorted molecules: calculated positions (Å) and forces (eV/Å, ±0.009); atoms in the order of the SMILES, hydrogens last

C=CO[C@H](C=C)/C=C\C1CCC1:

Energy above the relaxed shape: 4.521 eV

atom	x (Å)	y (Å)	z (Å)	Fx (eV/Å)	Fy (eV/Å)	Fz (eV/Å)
C1	1.333	2.716	-1.026	3.630	5.882	-1.403
C2	2.539	2.521	-0.387	-9.165	-6.150	0.331
O3	2.707	1.411	0.427	-0.395	0.522	0.058
C4	1.479	0.506	0.718	6.506	-1.065	-1.743
C5	2.016	-0.201	1.913	-1.265	-4.009	2.415
C6	1.743	-1.615	2.087	-0.297	6.542	-5.108
C7	1.345	-0.354	-0.512	-3.358	1.926	1.629
C8	0.092	-0.600	-0.939	5.178	-5.024	-3.400
C9	-1.135	-0.499	-0.351	-3.377	1.897	3.353
C10	-2.087	-1.661	0.075	2.074	-1.894	2.304
C11	-3.271	-0.885	-0.395	0.357	-1.670	-1.928
C12	-2.258	-0.072	-1.267	-2.759	3.226	4.820
H13	0.408	2.262	-0.977	-1.263	-1.211	0.250
H14	1.309	3.874	-1.629	-0.005	-3.684	1.687
H15	3.287	3.095	-0.455	5.702	4.092	-0.475
H16	0.720	1.111	0.986	-2.727	1.964	0.456
H17	2.382	0.455	2.762	-0.336	-0.986	-1.197
H18	1.832	-2.113	2.947	0.642	-1.874	3.001
H19	1.271	-2.016	1.153	0.515	-0.250	1.338
H20	2.164	-0.629	-1.091	1.425	-0.348	-0.467
H21	0.157	-1.440	-1.756	-0.533	1.828	0.738
H22	-1.039	0.150	0.592	-0.613	-0.327	-1.420
H23	-1.972	-2.003	1.244	-0.406	0.484	-3.058
H24	-1.861	-2.431	-0.659	-0.066	-0.764	0.474
H25	-3.712	-0.456	0.382	-1.211	3.018	3.444
H26	-4.177	-1.406	-0.744	0.827	-0.291	-1.037
H27	-2.494	0.998	-1.238	0.259	-0.115	-0.504
H28	-2.400	-0.456	-2.161	0.661	-1.720	-4.558

Bond to hydrogen, length, relaxed length, force on H away from its neighbour:
C1–H13 1.032 1.078 1.677
C1–H14 1.306 1.079 -4.046
C2–H15 0.945 1.080 7.031
C4–H16 1.007 1.095 3.357
C5–H17 1.134 1.083 -1.576
C6–H18 0.998 1.080 3.579
C6–H19 1.121 1.082 -1.243
C7–H20 1.040 1.084 1.474
C8–H21 1.174 1.086 -1.852
C9–H22 1.149 1.091 -1.402
C10–H23 1.223 1.088 -3.095
C10–H24 1.088 1.090 0.207
C11–H25 0.991 1.089 4.545
C11–H26 1.102 1.087 -0.214
C12–H27 1.096 1.088 -0.181
C12–H28 0.983 1.090 4.720

C[S@](=O)C/C(N)=N\O:

Energy above the relaxed shape: 1.503 eV

atom	x (Å)	y (Å)	z (Å)	Fx (eV/Å)	Fy (eV/Å)	Fz (eV/Å)
C1	1.614	1.002	-0.385	-0.006	0.016	0.014
S2	0.386	1.626	0.763	0.119	0.041	-0.015
O3	0.710	1.045	2.094	-0.023	-0.026	0.006
C4	-1.032	0.685	0.118	0.088	-0.531	-0.387
C5	-0.780	-0.786	0.146	0.922	-4.159	-3.422
N6	-0.818	-1.375	1.395	0.196	0.020	-0.677
N7	-0.510	-1.663	-1.091	-1.276	3.789	8.719
O8	-0.628	-0.754	-2.080	0.181	-0.076	-3.008
H9	2.554	1.476	-0.115	0.008	0.013	0.001
H10	1.323	1.269	-1.398	0.003	0.012	-0.003
H11	1.685	-0.079	-0.279	-0.026	-0.017	-0.002
H12	-1.852	0.940	0.788	-0.011	-0.044	0.004
H13	-1.239	1.043	-0.886	-0.008	0.042	-0.025
H14	-0.348	-0.808	2.092	-0.004	0.037	0.085
H15	-0.492	-2.330	1.383	-0.034	-0.019	0.045
H16	-0.533	-1.436	-2.747	-0.127	0.903	-1.338

Bond to hydrogen, length, relaxed length, force on H away from its neighbour:
C1–H9 1.087 1.087 0.013
C1–H10 1.087 1.087 0.005
C1–H11 1.089 1.089 0.015
C4–H12 1.089 1.089 0.000
C4–H13 1.086 1.086 0.038
N6–H14 1.014 1.014 0.077
N6–H15 1.009 1.009 0.006
O8–H16 0.959 0.959 0.276

CC(=O)/C=C/C=C\C=C\C1CCC1:

Energy above the relaxed shape: 4.285 eV

atom	x (Å)	y (Å)	z (Å)	Fx (eV/Å)	Fy (eV/Å)	Fz (eV/Å)
C1	-4.143	2.364	-0.420	4.251	0.401	-1.346
C2	-4.308	1.598	-1.704	-8.499	2.352	-1.049
O3	-5.514	1.875	-2.320	5.925	-1.633	1.983
C4	-3.475	0.536	-2.127	0.317	-0.681	-4.502
C5	-2.226	0.347	-1.692	0.783	-1.345	1.636
C6	-1.251	-0.655	-2.237	-0.986	1.691	2.288
C7	-0.113	-1.017	-1.559	-2.406	-2.286	-6.431
C8	0.392	-0.520	-0.439	2.521	1.850	5.397
C9	1.563	-0.916	0.101	1.235	-3.635	-3.860
C10	2.259	-0.596	1.274	-2.270	3.368	3.435
C11	2.622	-1.686	2.415	-3.902	11.334	4.540
C12	3.769	-0.764	2.713	3.619	2.293	0.690
C13	3.698	-0.066	1.286	0.015	1.863	-0.088
H14	-4.828	3.186	-0.198	-0.171	-0.866	-0.157
H15	-3.909	1.600	0.331	-0.476	0.626	0.447
H16	-3.079	2.867	-0.638	-1.933	-0.645	0.937
H17	-3.694	0.108	-3.182	-0.193	0.627	1.950
H18	-2.134	0.786	-0.681	1.093	-0.164	-0.654
H19	-1.578	-1.174	-3.110	0.081	-0.196	-0.527
H20	0.418	-1.795	-2.173	0.029	0.669	1.226
H21	-0.075	0.195	0.231	-0.707	0.240	-0.552
H22	2.160	-1.717	-0.485	-1.096	1.068	0.431
H23	1.571	0.282	1.733	1.554	-1.792	-0.195
H24	1.919	-1.738	3.266	0.164	-0.517	-0.853
H25	2.860	-2.437	1.990	2.940	-10.020	-4.908
H26	4.807	-1.142	2.832	-0.762	-0.444	0.357
H27	3.661	-0.014	3.605	-0.320	-1.336	-1.804
H28	3.864	1.101	1.141	-0.658	-2.289	0.741
H29	4.314	-0.458	0.450	-0.152	-0.530	0.871

Bond to hydrogen, length, relaxed length, force on H away from its neighbour:
C1–H14 1.093 1.086 -0.576
C1–H15 1.097 1.089 -0.232
C1–H16 1.197 1.090 -2.160
C4–H17 1.159 1.083 -1.969
C5–H18 1.106 1.083 -0.572
C6–H19 1.067 1.083 0.502
C7–H20 1.124 1.085 -1.119
C8–H21 1.085 1.083 0.122
C9–H22 1.158 1.088 -1.522
C10–H23 1.206 1.092 -2.265
C11–H24 1.105 1.087 -0.737
C11–H25 0.895 1.091 11.519
C12–H26 1.111 1.087 -0.523
C12–H27 1.170 1.089 -2.201
C13–H28 1.188 1.087 -2.432
C13–H29 1.110 1.091 -0.553

C=C(/C=C\c1cccs1)[Si](C)(C)C:

Energy above the relaxed shape: 0.442 eV

atom	x (Å)	y (Å)	z (Å)	Fx (eV/Å)	Fy (eV/Å)	Fz (eV/Å)
C1	-0.942	-2.153	0.139	-0.019	0.011	-0.004
C2	-0.729	-1.007	-0.522	-0.059	-0.015	0.021
C3	0.349	-0.903	-1.528	0.279	0.055	0.373
C4	1.657	-0.700	-1.291	1.227	0.293	0.724
C5	2.458	-0.513	-0.016	-8.270	-2.163	-1.430
C6	3.676	-0.186	0.084	5.530	1.492	0.157
C7	4.126	-0.062	1.423	0.266	0.056	0.737
C8	3.134	-0.333	2.322	0.259	0.078	0.097
S9	1.660	-0.738	1.551	0.601	0.160	-0.553
Si10	-1.802	0.515	-0.267	0.001	-0.005	-0.006
C11	-2.631	0.915	-1.895	-0.006	-0.009	0.005
C12	-3.084	0.163	1.042	-0.006	-0.020	-0.015
C13	-0.720	1.947	0.243	0.003	-0.013	0.004
H14	-1.735	-2.245	0.872	0.012	0.007	-0.009
H15	-0.327	-3.030	-0.028	0.009	-0.003	-0.002
H16	0.040	-0.939	-2.567	0.039	-0.003	-0.024
H17	2.313	-0.610	-2.149	-0.076	-0.028	-0.150
H18	4.296	-0.015	-0.783	0.124	0.038	0.034
H19	5.131	0.210	1.704	0.007	0.001	0.027
H20	3.192	-0.321	3.397	0.073	0.021	0.001
H21	-3.264	0.092	-2.229	0.001	0.004	0.005
H22	-1.892	1.107	-2.674	0.012	0.005	-0.009
H23	-3.255	1.805	-1.805	-0.004	0.006	0.001
H24	-3.709	1.042	1.205	-0.004	0.009	-0.001
H25	-3.739	-0.660	0.751	0.009	0.012	0.007
H26	-2.618	-0.094	1.994	0.002	-0.002	0.011
H27	-1.296	2.873	0.276	-0.005	0.013	0.002
H28	-0.282	1.781	1.227	0.000	0.000	-0.009
H29	0.099	2.085	-0.465	-0.005	-0.002	0.005

Bond to hydrogen, length, relaxed length, force on H away from its neighbour:
C1–H14 1.084 1.084 -0.015
C1–H15 1.084 1.084 0.008
C3–H16 1.085 1.085 0.012
C4–H17 1.084 1.084 0.070
C6–H18 1.080 1.080 0.050
C7–H19 1.078 1.078 0.014
C8–H20 1.077 1.077 0.005
C11–H21 1.091 1.091 -0.005
C11–H22 1.091 1.091 0.015
C11–H23 1.091 1.091 0.007
C12–H24 1.091 1.091 0.009
C12–H25 1.091 1.091 -0.016
C12–H26 1.091 1.091 0.011
C13–H27 1.091 1.091 0.014
C13–H28 1.090 1.090 -0.008
C13–H29 1.091 1.091 -0.007